Bonds broken and formed, computed (isolated molecules, 298.15 K, bond dissociation enthalpies in kcal/mol, machine-learned potential, ±0.5 kcal/mol)

CN(C)C(C)(C)CCN + Cl → CN(C)C(C)(CCl)CCN + [H][H]; broken C-H in CN(C)C(C)(C)CCN 101.6, Cl-H in Cl 103.0; formed C-Cl in CN(C)C(C)(CCl)CCN 83.1, H-H in [H][H] 104.1; ΔH 204.6 - 187.2 = 17.4 kcal/mol